Computed geometry (isolated molecules, Å, at the energy minimum)

16
C5H8O3
H -0.2044 2.1084 0.9318
O 1.4812 1.8989 -0.2608
O -0.5897 -1.6497 -1.7392
H -0.1446 -2.5349 0.1163
C 0.7275 1.5343 0.8730
C -0.6729 -0.3777 -0.0345
C -0.3530 -0.3282 -1.5224
H -1.8904 -2.2558 -0.1981
H 0.0860 -0.2073 1.9483
C -0.8840 -1.8689 -0.3189
C 0.4151 0.0437 0.9371
H -1.6025 0.1541 0.1705
H 1.3339 1.8091 1.7338
H 1.3325 -0.5141 0.7397
H 0.9769 1.6978 -1.0575
O -0.0116 0.4903 -2.3189

Structure: O=C1OC[C@H]1CCO

39
C11H19ClN2O5S
O 2.3337 1.2337 -1.7817
C -1.4865 0.4341 -1.6000
S 1.4255 -2.2172 -1.4662
C 0.1400 -1.9446 -0.2178
H -3.2775 1.4911 -0.8904
H 2.1160 2.4974 2.4036
O 1.2764 -3.5674 -1.9119
H -0.7835 -2.2790 -0.6837
N -0.0115 -0.6278 0.3134
C -2.9667 0.4859 -1.1674
H -2.6385 -1.3888 -0.1184
H -1.0389 1.1471 0.3824
H 0.4209 -2.6735 0.5480
H 4.4497 0.8634 -1.0447
C 1.1088 -0.0462 0.9731
H 3.1989 1.1104 2.1240
H -2.5409 1.6352 2.0218
H 1.5086 -0.3589 -2.7070
C 1.7204 1.3188 0.5241
Cl -0.3480 1.2861 3.0165
C -1.1337 0.1835 -0.1152
H -1.2883 -0.4487 -2.2023
H 1.9238 -0.7696 0.9483
C 2.1951 1.5023 1.9788
H -1.0409 1.3009 -2.0845
H 1.0438 -1.7522 -3.5866
O -3.3924 1.3483 1.6859
H 0.9333 2.0214 0.2595
H -2.7947 -0.5653 2.2182
H -4.3185 -0.4043 1.3425
C 2.6735 1.2170 -0.6200
O 3.9448 1.0462 -0.2415
H -3.7004 0.0457 -1.8371
H 1.3992 -0.2314 3.2099
N 1.0246 -1.2506 -2.7120
C -3.2937 -0.0375 1.3997
C 1.1363 0.4823 2.4365
O 2.6638 -1.7705 -0.8925
C -2.5823 -0.3175 0.0945

Structure: NS(=O)(=O)CN([C@H]1[C@H](C(=O)O)C[C@H]1Cl)[C@H]1CC[C@@H]1CO

22
C7H12N2O
H -0.0303 -2.2322 -0.3706
H -1.2975 -2.2908 3.6325
N 0.8124 -0.3473 1.4277
H 1.3527 -2.0396 -1.4723
C 0.1549 0.7875 0.7642
H 2.0282 -1.9867 0.9807
H -1.4647 -0.3434 -0.0686
C -1.2740 1.4521 -1.2216
C 0.7537 -1.5452 -0.7097
C -0.7027 -1.7371 2.9512
H -0.4768 1.2948 1.4910
H 2.4201 -0.4819 0.1250
H -1.8865 1.0117 -2.0155
C 0.0056 -1.0865 2.2197
H -0.6368 3.0983 -2.2481
H 0.9266 1.4755 0.4240
H -1.9369 2.0173 -0.5648
O 0.1646 -0.4130 -1.3300
H 0.3727 1.8275 -2.3427
C -0.6645 0.3174 -0.4277
C 1.6078 -1.1227 0.4695
N -0.2285 2.3444 -1.7138

Structure: C#CN1CCO[C@H](CN)C1

23
C11H10O2
C 0.3472 -1.4994 1.4363
H -3.4733 1.9740 -0.1698
H 1.5840 -0.8667 -0.9272
O -0.2514 -1.7000 2.4644
C 0.4181 0.8315 -1.5447
H -2.7056 2.4542 1.3383
C -0.6513 1.6713 -1.2209
H 0.8755 -3.9905 2.0357
H 2.5571 -3.8267 1.4525
C -1.0355 0.4389 0.7939
C 1.1607 1.0449 -2.7493
H -0.9016 2.4811 -1.8933
H -1.5781 0.2639 1.7130
C -2.5563 2.3741 0.2636
H 2.0009 -2.9242 2.8906
C 0.7588 -0.2154 -0.6865
H 2.3321 1.3798 -4.6628
C 1.7208 -3.3181 1.9174
C 1.7850 1.2229 -3.7668
O 1.3821 -2.2485 1.0286
H -2.4080 3.3740 -0.1397
C 0.0282 -0.4045 0.4813
C -1.3893 1.4835 -0.0548

Structure: C#Cc1cc(C)cc(C(=O)OC)c1

17
C6H6BrF3O
H 1.0803 0.8817 -1.2799
O -0.3044 0.8594 0.2599
C 0.7445 1.2215 1.1404
C -2.0844 -0.5306 -1.5002
H 1.6968 -2.0582 1.9013
F -2.9117 0.4608 -1.1495
C 1.4516 0.0172 1.6868
Br 2.9088 0.4939 2.7969
H -0.3911 -0.2264 -2.8718
H 0.2870 1.7845 1.9514
C -0.7212 -0.0514 -1.8624
F -2.6458 -1.1652 -2.5371
F -2.0671 -1.3965 -0.4739
C 1.1320 -1.2504 1.4636
H 0.2822 -1.4825 0.8374
H 1.4603 1.8753 0.6344
C 0.0820 0.5671 -0.9973

Structure: C=C(Br)CO/C=C\C(F)(F)F